Proton affinities of CC(=O)CC(O)C1CC1, calculated (gas phase, 298.15 K, from a machine-learned potential, ±2 kJ/mol)

ion formed: atom | proton affinity (kJ/mol)
- CC(=[OH+])CC(O)C1CC1: O | 883.1